A distorted molecule, calculated positions (Å), relaxed positions (Å), forces (eV/Å, ±0.009) and work on the way back, half of force times distance (eV). Atoms in the order of the SMILES, hydrogens last

**CC#C[C@H](O)COP(=O)(O)O**

atom x y z x0 y0 z0 Fx Fy Fz work
C1 -2.29 1.29 3.31 -2.29 1.29 3.31 -0.02 -0.06 0.01 0.00
C2 -1.62 0.57 2.23 -1.62 0.57 2.23 -0.04 0.04 0.08 0.00
C3 -1.07 -0.04 1.35 -1.07 -0.04 1.35 -0.03 0.90 0.66 0.00
C4 -0.33 -0.62 0.27 -0.38 -0.72 0.25 -2.20 -4.83 -1.07 0.31
O5 0.97 -1.03 0.57 0.97 -1.03 0.57 0.59 0.89 0.20 0.00
C6 -0.46 0.15 -1.01 -0.46 0.15 -1.01 0.43 1.07 -0.30 0.00
O7 0.21 -0.48 -2.10 0.21 -0.48 -2.10 -0.04 -0.07 0.16 0.00
P8 1.80 -0.43 -2.16 1.80 -0.43 -2.16 0.01 0.06 0.00 0.00
O9 2.35 0.70 -1.42 2.35 0.70 -1.42 -0.02 -0.05 -0.01 0.00
O10 2.10 -0.46 -3.71 2.10 -0.46 -3.71 0.00 -0.01 0.01 0.00
O11 2.28 -1.87 -1.78 2.28 -1.87 -1.78 0.00 0.00 0.04 0.00
H12 -3.17 0.75 3.64 -3.17 0.75 3.64 -0.02 0.00 0.02 0.00
H13 -2.59 2.28 2.99 -2.59 2.28 2.99 0.00 0.01 -0.01 0.00
H14 -1.61 1.39 4.16 -1.61 1.39 4.16 -0.01 -0.01 -0.02 0.00
H15 -0.85 -1.68 0.04 -0.85 -1.68 0.04 0.83 2.05 0.40 0.00
H16 1.46 -0.21 0.64 1.46 -0.21 0.64 0.52 -0.12 0.12 0.00
H17 -1.50 0.28 -1.30 -1.50 0.28 -1.30 0.02 -0.08 0.13 0.00
H18 -0.01 1.12 -0.81 -0.01 1.12 -0.81 -0.03 0.23 -0.35 0.00
H19 2.35 0.41 -4.02 2.35 0.41 -4.02 0.00 0.00 0.00 0.00
H20 2.01 -2.04 -0.86 2.01 -2.04 -0.86 0.00 -0.02 -0.05 0.00

Sum of the work: 0.31 eV. Energy above the relaxed shape: 0.31 eV